Tautomers (computed, isolated molecules, 298.15 K, ±1.7 kJ/mol)

| tautomer A | tautomer B | ΔH (A to B) (kJ/mol) | ΔG (A to B) (kJ/mol) |
| --- | --- | --- | --- |
| CC(=O)N1CCC(N)C1 | C=C(O)N1CCC(N)C1 | 105 | 105 |
| CC(=O)N1CCC(O)C1 | C=C(O)N1CCC(O)C1 | 102 | 103 |